Isomers (computed, gas phase, 298.15 K, ±0.011 eV)

**C13H26N2O4S**

isomer                                                       ΔH relative to the lowest isomer listed (eV)
C[C@@H]1CC[C@@H](CCO)[C@@H](N[C@H]2OCC[C@@H]2S(N)(=O)=O)C1   0.281
C[C@@H]1CC[C@@H](CCO)[C@H](N[C@@H]2OCC[C@@H]2S(N)(=O)=O)C1   0.140
C[C@@H]1CC[C@@H](CCO)[C@H](N[C@@H]2OCC[C@H]2S(N)(=O)=O)C1    0.040
C[C@@H]1CC[C@@H](CCO)[C@@H](N[C@@H]2OCC[C@@H]2S(N)(=O)=O)C1  0.000

**C6H7ClO4**

isomer                        ΔH relative to the lowest isomer listed (eV)
O=C(O)C(=O)/C=C\[C@@H](O)CCl  0.043
O=C(O)C(=O)/C=C/[C@@H](O)CCl  0.000